Computed enthalpies of homolysis of N#CCOC(=O)CCl (gas phase, 298.15 K, ±1.9 kJ/mol)

bond,radicals formed,enthalpy of homolysis (kJ/mol)
C-Cl,[CH2]C(=O)OCC#N + [Cl] (chlorine atom),315.2
C-O,[CH2]C#N + [O]C(=O)CCl,319.6
C-C,N#CCO[C]=O + [CH2]Cl,371.9
C-H,N#C[CH]OC(=O)CCl + [H] (hydrogen atom),380.0
C-H,N#CCOC(=O)[CH]Cl + [H] (hydrogen atom),381.4
C-O,N#CC[O] + O=[C]CCl,408.8
C-C,[C]#N + [CH2]OC(=O)CCl,476.1